# Enthalpies of homolysis, calculated (gas phase, 298.15 K, from a machine-learned potential, ±0.5 kcal/mol)

## COP(=O)(O)OCC1CCC1

bond	radicals formed	enthalpy of homolysis (kcal/mol)
C-O	[CH3] (methyl radical) + [O]P(=O)(O)OCC1CCC1	91.5
O-P	C[O] (methoxy radical) + O=[P](O)OCC1CCC1	112.6
O-P	CO[P](=O)OCC1CCC1 + [OH] (hydroxyl radical)	123.7
O-P	CO[P](=O)O + [O]CC1CCC1	112.7
C-O	COP([O])(=O)O + [CH2]C1CCC1	92.2
C-C	[CH2]OP(=O)(O)OC + [CH]1CCC1	91.7
C-H	[CH2]OP(=O)(O)OCC1CCC1 + [H] (hydrogen atom)	99.7
O-H	COP([O])(=O)OCC1CCC1 + [H] (hydrogen atom)	115.1
C-H	COP(=O)(O)O[CH]C1CCC1 + [H] (hydrogen atom)	97.5
C-H	COP(=O)(O)OC[C]1CCC1 + [H] (hydrogen atom)	99.2
C-H	COP(=O)(O)OCC1[CH]CC1 + [H] (hydrogen atom)	100.4
C-H	COP(=O)(O)OCC1C[CH]C1 + [H] (hydrogen atom)	99.8

## COP(=O)(O)OCC=O

bond	radicals formed	enthalpy of homolysis (kcal/mol)
C-O	[CH3] (methyl radical) + [O]P(=O)(O)OCC=O	93.6
O-P	C[O] (methoxy radical) + O=CCO[P](=O)O	114.7
O-P	CO[P](=O)OCC=O + [OH] (hydroxyl radical)	127.3
O-P	CO[P](=O)O + [O]CC=O	115.6
C-O	COP([O])(=O)O + [CH2]C=O	86.1
C-C	[CH2]OP(=O)(O)OC + [CH]=O (formyl radical)	84.7
C-H	[CH2]OP(=O)(O)OCC=O + [H] (hydrogen atom)	99.9
O-H	COP([O])(=O)OCC=O + [H] (hydrogen atom)	118.9
C-H	COP(=O)(O)O[CH]C=O + [H] (hydrogen atom)	87.5
C-H	COP(=O)(O)OC[C]=O + [H] (hydrogen atom)	91.7

## COP(=O)(O)OCCC#N

bond	radicals formed	enthalpy of homolysis (kcal/mol)
C-O	[CH3] (methyl radical) + N#CCCOP([O])(=O)O	93.9
O-P	C[O] (methoxy radical) + N#CCCO[P](=O)O	114.6
O-P	CO[P](=O)OCCC#N + [OH] (hydroxyl radical)	125.0
O-P	CO[P](=O)O + N#CCC[O]	114.3
C-O	COP([O])(=O)O + [CH2]CC#N	94.2
C-C	[CH2]OP(=O)(O)OC + [CH2]C#N	84.5
C-C	[CH2]COP(=O)(O)OC + [C]#N	122.1
C-H	[CH2]OP(=O)(O)OCCC#N + [H] (hydrogen atom)	100.4
O-H	COP([O])(=O)OCCC#N + [H] (hydrogen atom)	116.5
C-H	COP(=O)(O)O[CH]CC#N + [H] (hydrogen atom)	101.1
C-H	COP(=O)(O)OC[CH]C#N + [H] (hydrogen atom)	94.5

## COP(=O)(O)OCCC(C)=O

bond	radicals formed	enthalpy of homolysis (kcal/mol)
C-O	[CH3] (methyl radical) + CC(=O)CCOP([O])(=O)O	93.3
O-P	C[O] (methoxy radical) + CC(=O)CCO[P](=O)O	114.5
O-P	CO[P](=O)OCCC(C)=O + [OH] (hydroxyl radical)	126.8
O-P	CO[P](=O)O + CC(=O)CC[O]	117.1
C-O	COP([O])(=O)O + [CH2]CC(C)=O	96.5
C-C	[CH2]OP(=O)(O)OC + [CH2]C(C)=O	88.9
C-C	[CH2]COP(=O)(O)OC + C[C]=O (acetyl radical)	88.3
C-C	COP(=O)(O)OCC[C]=O + [CH3] (methyl radical)	89.0
C-H	[CH2]OP(=O)(O)OCCC(C)=O + [H] (hydrogen atom)	100.0
O-H	COP([O])(=O)OCCC(C)=O + [H] (hydrogen atom)	118.6
C-H	COP(=O)(O)O[CH]CC(C)=O + [H] (hydrogen atom)	98.2
C-H	COP(=O)(O)OC[CH]C(C)=O + [H] (hydrogen atom)	95.2
C-H	[CH2]C(=O)CCOP(=O)(O)OC + [H] (hydrogen atom)	97.7

## COP(=O)(O)OCCF

bond	radicals formed	enthalpy of homolysis (kcal/mol)
C-O	[CH3] (methyl radical) + [O]P(=O)(O)OCCF	91.6
O-P	C[O] (methoxy radical) + O=[P](O)OCCF	113.3
O-P	CO[P](=O)OCCF + [OH] (hydroxyl radical)	124.2
O-P	CO[P](=O)O + [O]CCF	113.8
C-O	COP([O])(=O)O + [CH2]CF	92.9
C-C	[CH2]OP(=O)(O)OC + [CH2]F	92.2
C-F	[CH2]COP(=O)(O)OC + [F] (fluorine atom)	113.1
C-H	[CH2]OP(=O)(O)OCCF + [H] (hydrogen atom)	100.2
O-H	COP([O])(=O)OCCF + [H] (hydrogen atom)	115.9
C-H	COP(=O)(O)O[CH]CF + [H] (hydrogen atom)	98.0
C-H	COP(=O)(O)OC[CH]F + [H] (hydrogen atom)	100.2

## COP(=O)(O)OCCN

bond	radicals formed	enthalpy of homolysis (kcal/mol)
C-O	[CH3] (methyl radical) + NCCOP([O])(=O)O	89.5
O-P	C[O] (methoxy radical) + NCCO[P](=O)O	113.9
O-P	CO[P](=O)OCCN + [OH] (hydroxyl radical)	126.9
O-P	CO[P](=O)O + NCC[O]	117.4
C-O	COP([O])(=O)O + [CH2]CN	98.3
C-C	[CH2]OP(=O)(O)OC + [CH2]N	88.6
C-N	[CH2]COP(=O)(O)OC + [NH2] (amino radical)	91.7
C-H	[CH2]OP(=O)(O)OCCN + [H] (hydrogen atom)	100.0
O-H	COP([O])(=O)OCCN + [H] (hydrogen atom)	114.4
C-H	COP(=O)(O)O[CH]CN + [H] (hydrogen atom)	98.4
C-H	COP(=O)(O)OC[CH]N + [H] (hydrogen atom)	92.4
N-H	COP(=O)(O)OCC[NH] + [H] (hydrogen atom)	102.3

## COP(=O)(O)OCCc1ccccc1

bond	radicals formed	enthalpy of homolysis (kcal/mol)
C-O	[CH3] (methyl radical) + [O]P(=O)(O)OCCc1ccccc1	91.6
O-P	C[O] (methoxy radical) + O=[P](O)OCCc1ccccc1	113.1
O-P	CO[P](=O)OCCc1ccccc1 + [OH] (hydroxyl radical)	124.3
O-P	CO[P](=O)O + [O]CCc1ccccc1	114.2
C-O	COP([O])(=O)O + [CH2]Cc1ccccc1	94.8
C-C	[CH2]OP(=O)(O)OC + [CH2]c1ccccc1 (benzyl radical)	80.0
C-C	[CH2]COP(=O)(O)OC + [c]1ccccc1 (phenyl radical)	105.1
C-H	[CH2]OP(=O)(O)OCCc1ccccc1 + [H] (hydrogen atom)	99.9
O-H	COP([O])(=O)OCCc1ccccc1 + [H] (hydrogen atom)	115.6
C-H	COP(=O)(O)O[CH]Cc1ccccc1 + [H] (hydrogen atom)	99.0
C-H	COP(=O)(O)OC[CH]c1ccccc1 + [H] (hydrogen atom)	90.3
C-H	COP(=O)(O)OCCc1[c]cccc1 + [H] (hydrogen atom)	112.5
C-H	COP(=O)(O)OCCc1c[c]ccc1 + [H] (hydrogen atom)	112.8
C-H	COP(=O)(O)OCCc1cc[c]cc1 + [H] (hydrogen atom)	113.1

## COP(=O)(O)OCN

bond	radicals formed	enthalpy of homolysis (kcal/mol)
C-O	[CH3] (methyl radical) + NCOP([O])(=O)O	89.2
O-P	C[O] (methoxy radical) + NCO[P](=O)O	112.0
O-P	CO[P](=O)OCN + [OH] (hydroxyl radical)	123.7
O-P	CO[P](=O)O + NC[O]	112.9
C-O	COP([O])(=O)O + [CH2]N	91.3
C-N	[CH2]OP(=O)(O)OC + [NH2] (amino radical)	92.3
C-H	[CH2]OP(=O)(O)OCN + [H] (hydrogen atom)	99.7
O-H	COP([O])(=O)OCN + [H] (hydrogen atom)	113.5
C-H	COP(=O)(O)O[CH]N + [H] (hydrogen atom)	98.0
N-H	COP(=O)(O)OC[NH] + [H] (hydrogen atom)	103.6